**Electron affinities of radicals (computed, gas phase, 298.15 K, machine-learned potential, ±3 kJ/mol)**

radical	anion	electron affinity (kJ/mol)
[CH2]C(=O)OC(NC(=O)c1ccccc1)[N+](=O)[O-]	[CH2-]C(=O)OC(NC(=O)c1ccccc1)[N+](=O)[O-]	272
CCC[N]C(=O)c1cccc(C(=O)O)c1	CCC[N-]C(=O)c1cccc(C(=O)O)c1	303
CCCNC(=O)c1cccc(C([O])=O)c1	CCCNC(=O)c1cccc(C(=O)[O-])c1	374
CC(=O)OC([N]C(=O)c1ccccc1)[N+](=O)[O-]	CC(=O)OC([N-]C(=O)c1ccccc1)[N+](=O)[O-]	388